Bond strengths (computed, isolated molecules, 298.15 K, some bonds left out, machine-learned potential, ±2 kJ/mol)

Clc1ncc(Cc2ccccc2)cn1

bond: radicals formed | bond dissociation enthalpy (kJ/mol)
C-H: Clc1ncc(Cc2cc[c]cc2)cn1 + hydrogen atom, [H] | 473.5
C-H: Clc1ncc(Cc2c[c]ccc2)cn1 + hydrogen atom, [H] | 472.0
C-H: Clc1ncc(Cc2[c]cccc2)cn1 + hydrogen atom, [H] | 471.6
C-H: Clc1n[c]c(Cc2ccccc2)cn1 + hydrogen atom, [H] | 449.3
C-Cl: chlorine atom, [Cl] + [c]1ncc(Cc2ccccc2)cn1 | 392.1
C-C: Clc1nc[c]cn1 + benzyl radical, [CH2]c1ccccc1 | 391.6
C-C: [CH2]c1cnc(Cl)nc1 + phenyl radical, [c]1ccccc1 | 381.1
C-H: Clc1ncc([CH]c2ccccc2)cn1 + hydrogen atom, [H] | 347.9

CCC1CCN=N1

C-H: [CH2]CC1CCN=N1 + hydrogen atom, [H] | 424.9
C-H: C[CH]C1CCN=N1 + hydrogen atom, [H] | 411.9
C-H: CCC1[CH]CN=N1 + hydrogen atom, [H] | 411.4
C-C: methyl radical, [CH3] + [CH2]C1CCN=N1 | 376.7
C-H: CCC1C[CH]N=N1 + hydrogen atom, [H] | 360.5
C-H: CC[C]1CCN=N1 + hydrogen atom, [H] | 346.1
C-C: ethyl radical, [CH2]C + [CH]1CCN=N1 | 317.2

COC(=O)CNc1cccc(O)c1

C-H: COC(=O)CNc1[c]c(O)ccc1 + hydrogen atom, [H] | 479.9
C-H: COC(=O)CNc1cc[c]c(O)c1 + hydrogen atom, [H] | 478.9
C-H: COC(=O)CNc1[c]ccc(O)c1 + hydrogen atom, [H] | 477.1
C-H: COC(=O)CNc1c[c]cc(O)c1 + hydrogen atom, [H] | 470.8
C-O: COC(=O)CNc1c[c]ccc1 + hydroxyl radical, [OH] | 467.4
C-O: methoxy radical, C[O] + O=[C]CNc1cccc(O)c1 | 426.5
C-N: COC(=O)C[NH] + Oc1c[c]ccc1 | 424.0
C-H: [CH2]OC(=O)CNc1cccc(O)c1 + hydrogen atom, [H] | 418.8
N-H: COC(=O)C[N]c1cccc(O)c1 + hydrogen atom, [H] | 385.4
O-H: COC(=O)CNc1cccc([O])c1 + hydrogen atom, [H] | 361.1
C-C: CO[C]=O + [CH2]Nc1cccc(O)c1 | 355.5
C-H: COC(=O)[CH]Nc1cccc(O)c1 + hydrogen atom, [H] | 332.7
C-N: [CH2]C(=O)OC + [NH]c1cccc(O)c1 | 291.5

CC(C)C(C#N)Cc1ccccc1

C-C: CC(C)[CH]Cc1ccccc1 + [C]#N | 506.9
C-H: CC(C)C(C#N)Cc1cc[c]cc1 + hydrogen atom, [H] | 473.0
C-H: CC(C)C(C#N)Cc1c[c]ccc1 + hydrogen atom, [H] | 471.5
C-H: CC(C)C(C#N)Cc1[c]cccc1 + hydrogen atom, [H] | 470.0
C-C: [CH2]C(C#N)C(C)C + phenyl radical, [c]1ccccc1 | 434.8
C-H: [CH2]C(C)C(C#N)Cc1ccccc1 + hydrogen atom, [H] | 425.9
C-H: C[C](C)C(C#N)Cc1ccccc1 + hydrogen atom, [H] | 407.2
C-H: CC(C)[C](C#N)Cc1ccccc1 + hydrogen atom, [H] | 378.0
C-C: methyl radical, [CH3] + C[CH]C(C#N)Cc1ccccc1 | 374.8
C-H: CC(C)C(C#N)[CH]c1ccccc1 + hydrogen atom, [H] | 374.8
C-C: isopropyl radical, C[CH]C + N#C[CH]Cc1ccccc1 | 340.8
C-C: CC(C)[CH]C#N + benzyl radical, [CH2]c1ccccc1 | 294.8